**Enthalpies of homolysis of COc1ccc2nc([N+](=O)[O-])[nH]c2c1, calculated (gas phase, 298.15 K, ±2 kJ/mol)**

bond: radicals formed | enthalpy of homolysis (kJ/mol)
C-O: [CH3] (methyl radical) + [O]c1ccc2nc([N+](=O)[O-])[nH]c2c1 | 269.3
C-O: C[O] (methoxy radical) + O=[N+]([O-])c1nc2cc[c]cc2[nH]1 | 428.8
C-H: [CH2]Oc1ccc2nc([N+](=O)[O-])[nH]c2c1 + [H] (hydrogen atom) | 410.0
C-H: COc1[c]cc2nc([N+](=O)[O-])[nH]c2c1 + [H] (hydrogen atom) | 475.6
C-H: COc1c[c]c2nc([N+](=O)[O-])[nH]c2c1 + [H] (hydrogen atom) | 482.2
N-H: COc1ccc2c(c1)[N]C([N+](=O)[O-])=N2 + [H] (hydrogen atom) | 407.4
C-H: COc1[c]c2[nH]c([N+](=O)[O-])nc2cc1 + [H] (hydrogen atom) | 479.1
C-N: COc1ccc2n[c][nH]c2c1 + O=[N+][O-] | 304.8